**Geometry and vibrations of COC(C)(OC)C1CC1, C7H14O2, computed (gas phase, Å, at the energy minimum)**

Vibrational wavenumbers, cm⁻¹: 95, 105, 121, 167, 191, 196, 228, 271, 278, 340, 393, 405, 460, 568, 606, 714, 795, 835, 880, 895, 948, 975, 1054, 1062, 1086, 1102, 1126, 1143, 1151, 1184, 1187, 1194, 1211, 1223, 1232, 1251, 1275, 1409, 1425, 1462, 1469, 1474, 1489, 1497, 1500, 1510, 1516, 1521, 1529, 3028, 3031, 3057, 3097, 3099, 3140, 3142, 3143, 3146, 3150, 3154, 3170, 3240, 3253
Zero-point energy: 536 kJ/mol
Entropy at 298.15 K (vibrations below 60 cm^-1 counted as 60): 410.9 J/(mol K)
Rotational constants (GHz): 2.024, 1.467, 1.265

23
C7H14O2
H -2.271 1.745 -0.529
H 1.167 -2.725 0.990
H -2.760 0.317 -1.455
H 1.077 2.096 1.118
H -0.236 2.626 0.070
H 1.797 -0.328 1.172
C -0.051 -1.179 2.030
O 0.932 0.734 -1.109
H -1.341 1.258 -1.964
C 0.085 1.841 0.750
C -1.908 0.894 -1.107
H -1.094 -0.909 2.077
C 0.384 -1.996 0.847
C 0.145 0.501 0.041
H -0.378 -2.260 0.131
H 0.268 -0.933 -2.159
H 1.858 -1.108 -1.391
H -0.601 1.781 1.593
C 0.764 -0.547 0.938
C 1.191 -0.413 -1.901
H 0.431 -1.356 2.979
H 1.671 -0.053 -2.807
O -1.132 0.017 -0.313